Electron affinities of radicals, computed (gas phase, 298.15 K, ±0.5 kcal/mol)

radical,anion,electron affinity (kcal/mol)
COC1C[CH]C(=O)CC1,COC1C[CH-]C(=O)CC1,39.4
NS(=O)(=O)[CH]C1CC1,NS(=O)(=O)[CH-]C1CC1,43.9
C[CH]C(=O)NC[N+](=O)[O-],C[CH-]C(=O)NC[N+](=O)[O-],44.1
COC(=N)[CH]C#N,COC(=N)[CH-]C#N,51.5
NC(=O)[CH]C(=O)OCF,NC(=O)[CH-]C(=O)OCF,70.1
[NH]S(=O)(=O)CC1CC1,[NH-]S(=O)(=O)CC1CC1,73.9
[NH]C(=O)CC(=O)OCF,[NH-]C(=O)CC(=O)OCF,76.8
CCC(=O)[N]C[N+](=O)[O-],CCC(=O)[N-]C[N+](=O)[O-],79.5
[C]#Cc1nc(C=O)cs1,[C-]#Cc1nc(C=O)cs1,89.9